Enthalpies of isomers (computed, gas phase, 298.15 K)

C11H16F3N3 (±0.012 eV):

{"isomer": "C[C@]1(C#N)CN[C@H](C(F)(F)F)[C@@H]2CCCN[C@H]21", "delta_h_relative_to_the_lowest_isomer_listed_ev": 0.264}
{"isomer": "C[C@]1(C#N)CN[C@H](C(F)(F)F)[C@H]2CCCN[C@H]21", "delta_h_relative_to_the_lowest_isomer_listed_ev": 0.085}
{"isomer": "C[C@]1(C#N)CN[C@H](C(F)(F)F)[C@H]2CCCN[C@@H]21", "delta_h_relative_to_the_lowest_isomer_listed_ev": 0.000}
{"isomer": "C[C@]1(C#N)CN[C@H](C(F)(F)F)[C@@H]2CCCN[C@@H]21", "delta_h_relative_to_the_lowest_isomer_listed_ev": 0.374}

C11H14N2O (±0.01 eV):

{"isomer": "C=C[C@H](CO)N/C=C\\c1ccncc1", "delta_h_relative_to_the_lowest_isomer_listed_ev": 0.041}
{"isomer": "C=C[C@H](CO)N/C=C/c1ccncc1", "delta_h_relative_to_the_lowest_isomer_listed_ev": 0.000}

C11H15NO4S (±0.012 eV):

{"isomer": "C[C@H](OC1CCC1)[C@@](O)(C(=O)O)c1cscn1", "delta_h_relative_to_the_lowest_isomer_listed_ev": 0.084}
{"isomer": "C[C@H](OC1CCC1)[C@](O)(C(=O)O)c1cscn1", "delta_h_relative_to_the_lowest_isomer_listed_ev": 0.000}

C14H22N4O3 (±0.04 eV):

{"isomer": "C1C[C@H]2CO[C@@H]3CC[C@H](CNc4nnon4)C[C@@H]3[C@@H]2CO1", "delta_h_relative_to_the_lowest_isomer_listed_ev": 2.221}
{"isomer": "O=C(NC1([C@H](O)[C@H]2CCCCO2)CCCC1)n1nccn1", "delta_h_relative_to_the_lowest_isomer_listed_ev": 0.000}
{"isomer": "CC(=O)N[C@]1(C#N)NCC[C@H]1CC1([N+](=O)[O-])CCCCC1", "delta_h_relative_to_the_lowest_isomer_listed_ev": 1.571}

C9H10O4 (±0.01 eV):

{"isomer": "C=C/C=C(/C(C)=O)C(=O)CC(=O)O", "delta_h_relative_to_the_lowest_isomer_listed_ev": 0.000}
{"isomer": "C=C/C=C(\\C(C)=O)C(=O)CC(=O)O", "delta_h_relative_to_the_lowest_isomer_listed_ev": 0.041}

C5H8O2 (±0.007 eV):

{"isomer": "C/C=C/[C@H](O)C=O", "delta_h_relative_to_the_lowest_isomer_listed_ev": 0.000}
{"isomer": "C/C=C\\[C@H](O)C=O", "delta_h_relative_to_the_lowest_isomer_listed_ev": 0.067}